Conformers of N#C[C@@H]1C[C@@](NO)(OCCC(=O)O)[C@@H](Br)c2csnc21 (calculated, gas phase, atoms numbered as in the SMILES, hydrogens last, ±0.4 kJ/mol)

| conformer | shape | relative energy (kJ/mol) |
| --- | --- | --- |
| 1 | C4-C5-N6-O7 67°; C5-N6-O7-H25 -119°; C4-C5-O8-C9 -162°; C5-O8-C9-C10 -168°; O8-C9-C10-C11 76°; hydrogen bond O7-H···N1 2.21 Å | 0.00 |
| 2 | C4-C5-N6-O7 66°; C5-N6-O7-H25 -119°; C4-C5-O8-C9 -173°; C5-O8-C9-C10 -169°; O8-C9-C10-C11 -178°; hydrogen bond O7-H···N1 2.23 Å | 3.52 |
| 3 | C4-C5-N6-O7 65°; C5-N6-O7-H25 -121°; C4-C5-O8-C9 -35°; C5-O8-C9-C10 -174°; O8-C9-C10-C11 -57°; hydrogen bond O7-H···N1 2.23 Å | 4.23 |
| 4 | C4-C5-N6-O7 60°; C5-N6-O7-H25 -127°; C4-C5-O8-C9 -58°; C5-O8-C9-C10 176°; O8-C9-C10-C11 -55° | 4.34 |
| 5 | C4-C5-N6-O7 63°; C5-N6-O7-H25 61°; C4-C5-O8-C9 178°; C5-O8-C9-C10 165°; O8-C9-C10-C11 -68°; hydrogen bond O7-H···O12 1.94 Å | 5.97 |